# Isomers, computed (gas phase, 298.15 K, ±0.3 kcal/mol)

## C7H13N2PS

{"isomer": "CN(C)c1nc(P(C)C)cs1", "relative_enthalpy_kcal_per_mol": 0.0}
{"isomer": "CP(C)C(C)(C)c1csnn1", "relative_enthalpy_kcal_per_mol": 10.8}

## C10H9BN2O4

{"isomer": "N#Cc1ccc(/C=N/OC(=O)CB(O)O)cc1", "relative_enthalpy_kcal_per_mol": 0.0}
{"isomer": "N#Cc1ccc(/C=N\\OC(=O)CB(O)O)cc1", "relative_enthalpy_kcal_per_mol": 3.1}

## C7H9F5N2O3S

{"isomer": "CS(=O)(=O)[C@@H]1[C@H](F)[C@@H](F)N[C@@]1(/C=N/O)C(F)(F)F", "relative_enthalpy_kcal_per_mol": 0.0}
{"isomer": "CS(=O)(=O)[C@@H]1[C@@H](F)[C@@H](F)N[C@]1(/C=N/O)C(F)(F)F", "relative_enthalpy_kcal_per_mol": 0.4}
{"isomer": "CS(=O)(=O)[C@@H]1[C@@H](F)[C@H](F)N[C@@]1(/C=N\\O)C(F)(F)F", "relative_enthalpy_kcal_per_mol": 2.2}
{"isomer": "CS(=O)(=O)[C@@H]1[C@@H](F)[C@H](F)N[C@]1(/C=N\\O)C(F)(F)F", "relative_enthalpy_kcal_per_mol": 4.2}